Bonds broken and formed (calculated, gas phase, 298.15 K, bond dissociation enthalpies in kJ/mol, ±1.9 kJ/mol):

NC=CCS + C -> CC=CCS + N
Broken: C-N in NC=CCS 430.7, C-H in C 438.0
Formed: C-C in CC=CCS 426.9, N-H in N 448.6
ΔH = 868.7 - 875.5 = -6.8 kJ/mol

NCC=CC(F)(F)F + N -> NCN + C=CC(F)(F)F
Broken: C-C in NCC=CC(F)(F)F 403.1, N-H in N 448.6
Formed: C-N in NCN 342.5, C-H in C=CC(F)(F)F 472.0
ΔH = 851.7 - 814.5 = 37.2 kJ/mol